Enthalpies of isomers of C7H14N2O3S, computed (isolated molecules, 298.15 K, ±1 kJ/mol)

| isomer | enthalpy above the lowest of these (kJ/mol) |
| --- | --- |
| CC(=O)C[C@@H](N)C(=O)NC[S@](C)=O | 5 |
| CC(=O)C[C@@H](N)C(=O)NC[S@@](C)=O | 0 |